Reaction enthalpies from bond strengths, calculated (isolated molecules, 298.15 K, bond dissociation enthalpies in kJ/mol, from a machine-learned potential, ±2 kJ/mol)

CN(C)C1CCCC(Cl)N1 + hydrogen sulfide (S) → CN(C)C1CCCC(S)N1 + hydrogen chloride (Cl): ΔH 10 kJ/mol
  broken: C-Cl in CN(C)C1CCCC(Cl)N1 349, S-H in hydrogen sulfide (S) 380
  formed: C-S in CN(C)C1CCCC(S)N1 288, Cl-H in hydrogen chloride (Cl) 431